Electron affinities of radicals (calculated, isolated molecules, 298.15 K, ±2 kJ/mol)

radical	anion	electron affinity (kJ/mol)
O=C[C]1CC(CO)C(=O)O1	O=C[C-]1CC(CO)C(=O)O1	205
O=CC1C[C](CO)C(=O)O1	O=CC1C[C-](CO)C(=O)O1	227
[O]CC1CC(C=O)OC1=O	O=CC1CC(C[O-])C(=O)O1	263
CC[N]S(=O)(=O)c1cccc(CN)c1	CC[N-]S(=O)(=O)c1cccc(CN)c1	309
CCNS(=O)(=O)c1cccc(C[NH])c1	CCNS(=O)(=O)c1cccc(C[NH-])c1	142
C=Cc1cc(C([NH])=O)[nH]n1	C=Cc1cc(C([NH-])=O)[nH]n1	334
C=CC1=N[N]C(C(N)=O)=C1	C=Cc1cc(C(N)=O)[n-]n1	321
CSC[N]C(=O)NCC=O	CSC[N-]C(=O)NCC=O	280
CSCNC(=O)[N]CC=O	CSCNC(=O)[N-]CC=O	292
CSCNC(=O)N[CH]C=O	CSCNC(=O)N[CH-]C=O	209
O=NOCC(=O)[CH]S	O=NOCC(=O)[CH-]S	208
O=NOCC(=O)C[S]	O=NOCC(=O)C[S-]	273